# Proton affinities, computed (isolated molecules, 298.15 K, from a machine-learned potential, ±0.5 kcal/mol)

## CC(c1ccncc1)C12CCCCC1NCCNC2

| ion formed | atom | proton affinity (kcal/mol) |
| --- | --- | --- |
| CC(c1ccncc1)C12CCCCC1NCC[NH2+]C2 | N | 235.6 |
| CC(c1ccncc1)C12CCCCC1[NH2+]CCNC2 | N | 235.0 |
| CC(c1cc[nH+]cc1)C12CCCCC1NCCNC2 | N | 234.2 |

## CS(=O)(=O)c1ccc(C(N)=O)[nH]1

| ion formed | atom | proton affinity (kcal/mol) |
| --- | --- | --- |
| CS(=O)(=O)c1ccc(C(N)=[OH+])[nH]1 | O | 205.0 |
| CS(=O)(=[OH+])c1ccc(C(N)=O)[nH]1 | O | 195.6 |

## C#Cc1cc(-c2ccccc2)nc(NC(C)=O)n1

| ion formed | atom | proton affinity (kcal/mol) |
| --- | --- | --- |
| C#Cc1cc(-c2ccccc2)nc(NC(C)=O)[nH+]1 | N | 233.2 |
| C#Cc1cc(-c2ccccc2)[nH+]c(NC(C)=O)n1 | N | 233.0 |
| C#Cc1cc(-c2ccccc2)nc(NC(C)=[OH+])n1 | O | 226.9 |

## COc1ncnnc1Br

| ion formed | atom | proton affinity (kcal/mol) |
| --- | --- | --- |
| COc1nc[nH+]nc1Br | N | 215.5 |
| COc1ncn[nH+]c1Br | N | 209.9 |
| COc1[nH+]cnnc1Br | N | 196.1 |
| C[OH+]c1ncnnc1Br | O | 168.2 |

## COc1cc2ccc(N)cc2o1

| ion formed | atom | proton affinity (kcal/mol) |
| --- | --- | --- |
| COc1cc2ccc([NH3+])cc2o1 | N | 215.8 |
| C[OH+]c1cc2ccc(N)cc2o1 | O | 182.5 |